## Computed heats of reaction (isolated molecules, 298.15 K, machine-learned potential, ±0.8 kcal/mol)

reaction	type	reaction enthalpy (kcal/mol)	ΔG (kcal/mol)	log10 K
COC(C1CCCc2oc(N(C)C)cc21)n1cnnn1 + chlorine, ClCl -> COC(C1CCCc2oc(N(C)C)c(Cl)c21)n1cnnn1 + hydrogen chloride, Cl	chlorination of the aromatic ring	-23.7	-23.2	17.0
COC(C=NO)[Si](C)(CN)c1ncsc1O + hydrogen, [H][H] -> COC(CNO)[Si](C)(CN)c1ncsc1O	hydrogenation of the C=N bond	-12.2	-4.4	3.2
COC(CC1CCCO1)Oc1cc(NN)c2cccc(SC)c2c1 + nitric acid, O[N+](=O)[O-] -> COC(CC1CCCO1)Oc1cc(NN)c2ccc([N+](=O)[O-])c(SC)c2c1 + water, O	nitration of the aromatic ring with nitric acid	-23.9	-22.3	16.4
COC(CN)C(OC(=O)c1nnnn1C(N)=O)C(C)N + water, O -> COC(CN)C(OC(=O)c1nnnn1C(=O)O)C(C)N + ammonia, N	hydrolysis of the C(=O)-N bond	3.2	4.5	-3.3
COC(CO)c1ccncc1 + chlorine, ClCl -> OCC(OCCl)c1ccncc1 + hydrogen chloride, Cl	chlorination of a saturated carbon	-29.2	-28.9	21.1
COC(CS)Cc1ccns1 + chlorine, ClCl -> COC(CS)Cc1sncc1Cl + hydrogen chloride, Cl	chlorination of the aromatic ring	-27.4	-27.0	19.8
COC(F)(CO)C(=O)n1ncnn1 + water, O -> COC(F)(CO)C(O)(O)n1ncnn1	hydration of the carbonyl group	-10.3	2.9	-2.1